# Calculated bond strengths (isolated molecules, 298.15 K, ±0.5 kcal/mol)

## C#Cc1csc(-c2ccccc2)n1

| bond | radicals formed | bond dissociation enthalpy (kcal/mol) |
| --- | --- | --- |
| C-C | [C]#C + [c]1csc(-c2ccccc2)n1 | 140.2 |
| C-H | [C]#Cc1csc(-c2ccccc2)n1 + hydrogen atom ([H]) | 130.1 |
| C-C | C#Cc1cs[c]n1 + phenyl radical ([c]1ccccc1) | 119.8 |
| C-H | C#Cc1[c]sc(-c2ccccc2)n1 + hydrogen atom ([H]) | 119.2 |
| C-H | C#Cc1csc(-c2cc[c]cc2)n1 + hydrogen atom ([H]) | 113.0 |
| C-H | C#Cc1csc(-c2c[c]ccc2)n1 + hydrogen atom ([H]) | 112.8 |
| C-H | C#Cc1csc(-c2[c]cccc2)n1 + hydrogen atom ([H]) | 112.4 |

## C#Cc1csc(Br)n1

| bond | radicals formed | bond dissociation enthalpy (kcal/mol) |
| --- | --- | --- |
| C-C | [C]#C + Brc1n[c]cs1 | 140.2 |
| C-H | [C]#Cc1csc(Br)n1 + hydrogen atom ([H]) | 131.2 |
| C-H | C#Cc1[c]sc(Br)n1 + hydrogen atom ([H]) | 119.1 |
| C-Br | C#Cc1cs[c]n1 + bromine atom ([Br]) | 78.2 |

## C#Cc1csc(C#C)n1

| bond | radicals formed | bond dissociation enthalpy (kcal/mol) |
| --- | --- | --- |
| C-C | [C]#C + C#Cc1n[c]cs1 | 140.0 |
| C-C | C#Cc1cs[c]n1 + [C]#C | 136.7 |
| C-H | [C]#Cc1nc(C#C)cs1 + hydrogen atom ([H]) | 131.2 |
| C-H | [C]#Cc1csc(C#C)n1 + hydrogen atom ([H]) | 131.2 |
| C-H | C#Cc1[c]sc(C#C)n1 + hydrogen atom ([H]) | 119.1 |